**Acidities (calculated, isolated molecules, 298.15 K, machine-learned potential, ±0.5 kcal/mol)**

O=[N+]([O-])C1CCCCN1:

ion formed: atom | deprotonation enthalpy (kcal/mol)
O=[N+]([O-])[C-]1CCCCN1: C | 356.5

OC1CCCC(F)N1:

[O-]C1CCCC(F)N1: O | 368.9

OC1CCCC(S)N1:

OC1CCCC([S-])N1: S | 340.9

OC1CCCCN1:

[O-]C1CCCCN1: O | 372.4
OC1CCCC[N-]1: N | 381.9

OCC1CCCC(S)N1:

OCC1CCCC([S-])N1: S | 346.2
[O-]CC1CCCC(S)N1: O | 367.0

SC1CCCC(S)N1:

[S-]C1CCCC(S)N1: S | 343.4

BrC1=NNCC1:

BrC1=N[N-]CC1: N | 363.1

C#CCC1=NNCC1:

C#CCC1=N[N-]CC1: N | 371.3
[C-]#CCC1=NNCC1: C | 374.9

C=CCC1=NNCC1:

C=CCC1=N[N-]CC1: N | 373.2

CC#CC1=NNCC1:

CC#CC1=N[N-]CC1: N | 365.0